**Isomers, computed (isolated molecules, 298.15 K, ±1 kJ/mol)**

C18H30NPS:

isomer: relative enthalpy (kJ/mol)
CSc1cccc(NC[C@]2(C)CCCC[C@@H](P(C)C)C2)c1: 2
CSc1cccc(NC[C@]2(C)CCCC[C@H](P(C)C)C2)c1: 0

C10H8ClNO:

N#Cc1ccc(/C=C/OCCl)cc1: 1
N#Cc1ccc(/C=C\OCCl)cc1: 0

C5H8O2:

C1C[C@H]([C@H]2CO2)O1: 0
C1C[C@H]([C@@H]2CO2)O1: 3